## Conformers, computed (gas phase, atoms numbered as in the SMILES, hydrogens last, ±0.4 kJ/mol)

### NC(=O)CNc1ncc(O)cc1CC(Cl)Cl

conformer: shape, relative energy (kJ/mol)
1: H17-N1-C2-O3 178°; N1-C2-C4-N5 164°; C2-C4-N5-C6 160°; C4-N5-C6-N7 14°; C8-C9-O10-H23 1°; hydrogen bond N5-H···O3 2.12 Å, 0.0
2: H17-N1-C2-O3 2°; N1-C2-C4-N5 -164°; C2-C4-N5-C6 -160°; C4-N5-C6-N7 -15°; C8-C9-O10-H23 -178°; hydrogen bond N5-H···O3 2.12 Å, 1.7
3: H17-N1-C2-O3 9°; N1-C2-C4-N5 20°; C2-C4-N5-C6 82°; C4-N5-C6-N7 -14°; C8-C9-O10-H23 1°, 3.7
4: H17-N1-C2-O3 174°; N1-C2-C4-N5 164°; C2-C4-N5-C6 163°; C4-N5-C6-N7 11°; C8-C9-O10-H23 0°, 4.1
5: H17-N1-C2-O3 -1°; N1-C2-C4-N5 164°; C2-C4-N5-C6 162°; C4-N5-C6-N7 12°; C8-C9-O10-H23 -180°, 7.4

### C1CN[C@@H]2S[C@@H]2C1

1: differs in other angles, 0.0
2: differs in other angles, 5.6
3: differs in other angles, 16.3

16
C1CN[C@@H]2S[C@@H]2C1 conformer 1, 0.0 kJ/mol
C -0.304 -0.386 -1.288
C 0.797 0.615 -0.989
N 0.341 1.494 0.080
C -0.046 0.854 1.271
S 1.052 -0.412 2.127
C -0.543 -0.532 1.233
C -0.563 -1.294 -0.086
H -1.208 0.173 -1.537
H -0.038 -0.989 -2.156
H 1.000 1.234 -1.861
H 1.718 0.087 -0.716
H 0.993 2.242 0.263
H -0.484 1.525 1.996
H -1.365 -0.748 1.904
H -1.533 -1.780 -0.193
H 0.186 -2.083 -0.049

16
C1CN[C@@H]2S[C@@H]2C1 conformer 2, 5.6 kJ/mol
C 0.394 -1.247 -0.213
C 1.172 -0.104 -0.847
N 1.024 1.177 -0.155
C -0.149 1.433 0.577
S -0.502 0.619 2.241
C -1.257 0.460 0.588
C -1.075 -0.856 -0.133
H 0.509 -2.142 -0.824
H 0.777 -1.463 0.784
H 2.235 -0.334 -0.896
H 0.824 0.017 -1.877
H 1.852 1.456 0.344
H -0.409 2.480 0.646
H -2.257 0.874 0.546
H -1.665 -1.626 0.364
H -1.473 -0.744 -1.146

16
C1CN[C@@H]2S[C@@H]2C1 conformer 3, 16.3 kJ/mol
C 0.541 -0.483 1.119
C 1.389 -0.328 -0.135
N 0.631 -0.592 -1.355
C -0.635 0.062 -1.418
S -0.667 1.889 -1.416
C -1.285 0.649 -0.218
C -0.592 0.542 1.134
H 0.129 -1.496 1.137
H 1.154 -0.368 2.014
H 1.781 0.689 -0.197
H 2.239 -1.008 -0.125
H 0.489 -1.586 -1.476
H -1.279 -0.369 -2.173
H -2.366 0.609 -0.193
H -1.333 0.271 1.886
H -0.197 1.518 1.416

### C1CN[C@@H]2S[C@H]2C1

1: S5 on C4 equatorial; S5 on C6 equatorial, 0.0
2: differs in other angles, 5.5
3: S5 on C4 equatorial; S5 on C6 equatorial, 8.8
4: differs in other angles, 20.7

16
C1CN[C@@H]2S[C@H]2C1 conformer 1, 0.0 kJ/mol
C 0.500 0.219 -1.158
C 0.518 -1.172 -0.474
N -0.632 -1.430 0.451
C -0.545 -0.273 1.295
S -1.709 0.814 2.163
C -0.945 0.908 0.516
C 0.256 1.440 -0.218
H 1.447 0.329 -1.688
H -0.289 0.223 -1.912
H 1.464 -1.263 0.076
H 0.509 -1.939 -1.247
H -0.448 -2.289 0.955
H 0.421 -0.160 1.787
H -1.725 0.642 -0.188
H 1.099 1.614 0.449
H 0.079 2.340 -0.806

16
C1CN[C@@H]2S[C@H]2C1 conformer 2, 5.5 kJ/mol
C 0.223 1.182 -0.285
C -1.132 0.706 0.320
N -1.503 -0.718 0.031
C -0.292 -1.343 -0.381
S 0.701 -2.756 0.228
C 0.777 -0.976 0.559
C 1.459 0.273 0.063
H 0.390 2.204 0.057
H 0.119 1.226 -1.369
H -1.925 1.349 -0.059
H -1.107 0.839 1.402
H -2.213 -0.769 -0.684
H -0.024 -1.209 -1.425
H 0.372 -0.828 1.554
H 2.098 0.724 0.820
H 2.056 0.096 -0.831

16
C1CN[C@@H]2S[C@H]2C1 conformer 3, 8.8 kJ/mol
C -0.841 -0.805 0.450
C 0.593 -1.285 0.055
N 1.697 -0.273 0.009
C 1.010 0.798 -0.669
S 0.983 2.604 -0.707
C -0.119 1.372 0.075
C -1.336 0.527 -0.198
H -1.529 -1.619 0.215
H -0.876 -0.669 1.534
H 0.896 -2.079 0.735
H 0.549 -1.720 -0.944
H 1.927 0.018 0.954
H 0.731 0.445 -1.657
H 0.083 1.412 1.141
H -1.513 0.413 -1.268
H -2.257 0.863 0.276

16
C1CN[C@@H]2S[C@H]2C1 conformer 4, 20.7 kJ/mol
C -0.235 1.206 -0.299
C 0.304 0.780 1.096
N -0.265 -0.521 1.588
C -0.598 -1.238 0.379
S -0.120 -2.775 -0.446
C 0.396 -1.052 -0.695
C 0.026 0.185 -1.471
H 0.207 2.174 -0.531
H -1.310 1.365 -0.208
H 0.035 1.555 1.812
H 1.396 0.738 1.055
H 0.429 -1.012 2.138
H -1.611 -1.010 0.070
H 1.400 -0.971 -0.296
H 0.825 0.518 -2.132
H -0.879 0.057 -2.061